Calculated positions (Å), a molecule relaxed and distorted. Atoms in the order of the SMILES, hydrogens last

O=C1OC[C@@H]([SiH3])[C@@H]1[N+](=O)[O-]

0.99 eV higher:
| atom | x (Å) | y (Å) | z (Å) |
| --- | --- | --- | --- |
| O1 | 2.97 | 0.80 | 0.33 |
| C2 | 1.91 | 0.52 | -0.14 |
| O3 | 1.57 | 0.70 | -1.43 |
| C4 | 0.22 | 0.25 | -1.67 |
| C5 | -0.46 | 0.24 | -0.30 |
| Si6 | -1.95 | -0.90 | -0.15 |
| C7 | 0.72 | -0.11 | 0.59 |
| N8 | 0.62 | 0.45 | 1.97 |
| O9 | 0.91 | -0.30 | 2.89 |
| O10 | 0.28 | 1.62 | 2.08 |
| H11 | 0.28 | -0.74 | -2.12 |
| H12 | -0.23 | 0.94 | -2.37 |
| H13 | -0.75 | 1.27 | -0.05 |
| H14 | -2.50 | -0.80 | 1.21 |
| H15 | -1.50 | -2.28 | -0.42 |
| H16 | -3.27 | -0.38 | -1.44 |
| H17 | 0.89 | -1.17 | 0.71 |

Relaxed:
| atom | x (Å) | y (Å) | z (Å) |
| --- | --- | --- | --- |
| O1 | 2.97 | 0.80 | 0.33 |
| C2 | 1.91 | 0.52 | -0.14 |
| O3 | 1.57 | 0.70 | -1.43 |
| C4 | 0.22 | 0.25 | -1.67 |
| C5 | -0.46 | 0.24 | -0.30 |
| Si6 | -1.95 | -0.90 | -0.15 |
| C7 | 0.72 | -0.11 | 0.59 |
| N8 | 0.62 | 0.45 | 1.97 |
| O9 | 0.91 | -0.30 | 2.89 |
| O10 | 0.28 | 1.62 | 2.08 |
| H11 | 0.28 | -0.74 | -2.12 |
| H12 | -0.23 | 0.94 | -2.37 |
| H13 | -0.75 | 1.27 | -0.05 |
| H14 | -2.50 | -0.80 | 1.21 |
| H15 | -1.50 | -2.28 | -0.42 |
| H16 | -2.97 | -0.50 | -1.15 |
| H17 | 0.89 | -1.17 | 0.71 |